Bond lengths and angles (computed, gas phase, atoms numbered as in the SMILES, hydrogens last)

O/N=C/OB(O)[C@H]1CCC[C@H](NO)C1:

bond: length (Å)
O1-N2: 1.404
N2=C3: 1.274
C3-O4: 1.338
O4-B5: 1.406
B5-O6: 1.346
B5-C7: 1.574
C7-C8: 1.534
C8-C9: 1.525
C9-C10: 1.526
C10-C11: 1.526
C11-N12: 1.465
N12-O13: 1.444
C11-C14: 1.522
C14-C7: 1.533

angle: value (degrees)
O1-N2-C3: 109.8
N2-C3-O4: 123.0
C3-O4-B5: 125.7
O4-B5-O6: 121.9
O4-B5-C7: 116.0
O6-B5-C7: 122.0
B5-C7-C8: 112.9
B5-C7-C14: 113.0
C8-C7-C14: 110.3
C7-C8-C9: 110.8
C8-C9-C10: 110.9
C9-C10-C11: 111.1
C10-C11-N12: 114.0
C10-C11-C14: 111.3

C[C@]1(C(=O)C(F)(F)F)[C@H](C(F)(F)F)O[C@]2(F)CCC[C@]21NO:

bond: length (Å)
C1-C2: 1.540
C2-C3: 1.529
C3=O4: 1.201
C3-C5: 1.556
C5-F6: 1.329
C5-F7: 1.333
C5-F8: 1.331
C2-C9: 1.583
C9-C10: 1.517
C10-F11: 1.330
C10-F12: 1.341
C10-F13: 1.334
C9-O14: 1.438
O14-C15: 1.372
C15-F16: 1.404
C15-C17: 1.500
C17-C18: 1.558
C18-C19: 1.560
C19-C20: 1.526
C20-N21: 1.466
N21-O22: 1.434
C20-C2: 1.563
C20-C15: 1.520

angle: value (degrees)
C1-C2-C3: 105.1
C1-C2-C9: 114.8
C1-C2-C20: 115.3
C3-C2-C9: 107.5
C3-C2-C20: 114.3
C9-C2-C20: 99.9
C2-C3-O4: 125.0
C2-C3-C5: 120.0
O4-C3-C5: 114.6
C3-C5-F6: 109.4
C3-C5-F7: 114.8
C3-C5-F8: 108.8
F6-C5-F7: 107.8
F6-C5-F8: 108.4

C[C@]1(C(=O)C(F)(F)F)[C@H](C(F)(F)F)O[C@@]2(F)CCC[C@]21NO:

bond: length (Å)
C1-C2: 1.531
C2-C3: 1.531
C3=O4: 1.203
C3-C5: 1.558
C5-F6: 1.339
C5-F7: 1.321
C5-F8: 1.328
C2-C9: 1.546
C9-C10: 1.520
C10-F11: 1.340
C10-F12: 1.333
C10-F13: 1.328
C9-O14: 1.421
O14-C15: 1.389
C15-F16: 1.385
C15-C17: 1.522
C17-C18: 1.541
C18-C19: 1.533
C19-C20: 1.533
C20-N21: 1.445
N21-O22: 1.434
C20-C2: 1.572
C20-C15: 1.537

angle: value (degrees)
C1-C2-C3: 113.7
C1-C2-C9: 113.8
C1-C2-C20: 110.7
C3-C2-C9: 108.2
C3-C2-C20: 111.6
C9-C2-C20: 97.8
C2-C3-O4: 122.4
C2-C3-C5: 121.2
O4-C3-C5: 116.2
C3-C5-F6: 108.6
C3-C5-F7: 109.9
C3-C5-F8: 114.1
F6-C5-F7: 108.1
F6-C5-F8: 108.0

N#CC/C=C\CC1CCC1:

bond: length (Å)
N1#C2: 1.156
C2-C3: 1.466
C3-C4: 1.505
C4=C5: 1.334
C5-C6: 1.497
C6-C7: 1.520
C7-C8: 1.545
C8-C9: 1.544
C9-C10: 1.545
C10-C7: 1.546

angle: value (degrees)
N1-C2-C3: 179.0
C2-C3-C4: 111.2
C3-C4-C5: 125.7
C4-C5-C6: 127.6
C5-C6-C7: 111.2
C6-C7-C8: 118.8
C6-C7-C10: 118.5
C8-C7-C10: 88.2
C7-C8-C9: 88.1
C8-C9-C10: 88.2
C9-C10-C7: 88.1

C#CCC[C@H](O)COC:

bond: length (Å)
C1#C2: 1.206
C2-C3: 1.462
C3-C4: 1.531
C4-C5: 1.513
C5-O6: 1.419
C5-C7: 1.512
C7-O8: 1.412
O8-C9: 1.409

angle: value (degrees)
C1-C2-C3: 178.2
C2-C3-C4: 112.2
C3-C4-C5: 112.3
C4-C5-O6: 107.5
C4-C5-C7: 111.7
O6-C5-C7: 109.9
C5-C7-O8: 107.1
C7-O8-C9: 112.1

C=Cc1ccc([S@](C)=O)o1:

bond: length (Å)
C1=C2: 1.337
C2-C3: 1.443
C3:C4: 1.364
C4:C5: 1.430
C5:C6: 1.355
C6-S7: 1.769
S7-C8: 1.798
S7=O9: 1.477
C6:O10: 1.359
O10:C3: 1.369

angle: value (degrees)
C1-C2-C3: 124.8
C2-C3-C4: 132.1
C2-C3-O10: 118.2
C4-C3-O10: 109.8
C3-C4-C5: 107.0
C4-C5-C6: 105.2
C5-C6-S7: 129.6
C5-C6-O10: 111.7
S7-C6-O10: 118.5
C6-S7-C8: 96.0
C6-S7-O9: 105.1
C8-S7-O9: 107.5
C6-O10-C3: 106.3